**Calculated conformers of CC(=O)NC[C@@H](CN)C(C)(C)C (gas phase, atoms numbered as in the SMILES, hydrogens last, ±0.4 kJ/mol)**

conformer: shape, ΔE (kJ/mol)
1: C1-C2-N4-C5 -180°; C2-N4-C5-C6 -100°; N4-C5-C6-C7 63°; C5-C6-C7-N8 63°; C6-C7-N8-H22 164°; hydrogen bond N8-H···O3 2.18 Å, 0.0
2: C1-C2-N4-C5 179°; C2-N4-C5-C6 98°; N4-C5-C6-C7 -65°; C5-C6-C7-N8 -62°; C6-C7-N8-H22 -159°; hydrogen bond N8-H···O3 2.16 Å, 1.7
3: C1-C2-N4-C5 -173°; C2-N4-C5-C6 90°; N4-C5-C6-C7 82°; C5-C6-C7-N8 -56°; C6-C7-N8-H22 173°, 2.2
4: C1-C2-N4-C5 -178°; C2-N4-C5-C6 -128°; N4-C5-C6-C7 -72°; C5-C6-C7-N8 53°; C6-C7-N8-H22 -162°; hydrogen bond N4-H···N8 2.17 Å, 5.1
5: C1-C2-N4-C5 -179°; C2-N4-C5-C6 80°; N4-C5-C6-C7 61°; C5-C6-C7-N8 58°; C6-C7-N8-H22 75°, 8.3